Calculated conformers of [N-]=[N+]=CC1CCCCC1 (gas phase, atoms numbered as in the SMILES, hydrogens last, from a machine-learned potential, ±0.1 kcal/mol):

| conformer | shape | energy above the lowest (kcal/mol) |
| --- | --- | --- |
| 1 | N2-C3-C4-C5 103°; C3 on C4 equatorial | 0.00 |
| 2 | N2-C3-C4-C5 119°; C3 on C4 equatorial | 0.06 |
| 3 | N2-C3-C4-C5 96° | 6.12 |
| 4 | N2-C3-C4-C5 175° | 6.19 |
| 5 | N2-C3-C4-C5 -29° | 6.47 |